# Enthalpies of isomers (calculated, gas phase, 298.15 K)

## C13H26 (±0.2 kcal/mol)

isomer	enthalpy above the lowest of these (kcal/mol)
CC(C)[C@H]1CCCC[C@H]1C(C)(C)C	2.2
CC(C)[C@H]1CCCC[C@@H]1C(C)(C)C	0.0

## C7H6F3NOS (±0.6 kcal/mol)

isomer	enthalpy above the lowest of these (kcal/mol)
FC(F)(F)O[C@H]1N[C@H]1c1cccs1	38.4
C[S@](=O)c1ncccc1C(F)(F)F	35.0
FC(F)(F)OC/N=C/c1cccs1	21.3
CSc1ccncc1OC(F)(F)F	17.2
CC(=O)Nc1cscc1C(F)(F)F	0.0

## C22H34F2 (±0.3 kcal/mol)

isomer	enthalpy above the lowest of these (kcal/mol)
Cc1cccc(C(F)(F)[C@H](C)C(C)(C)C)c1[C@@H](C)C1CCCCC1	4.3
Cc1cccc(C(F)(F)[C@H](C)C(C)(C)C)c1[C@H](C)C1CCCCC1	0.0

## C5H9NO2S (±0.4 kcal/mol)

isomer	enthalpy above the lowest of these (kcal/mol)
CS(=O)(=O)N1C=CCC1	21.7
CS[C@H]1COC(=O)[C@@H]1N	0.7
NC[C@H]1COC(=O)[C@@H]1S	0.0

## C8H16NP (±0.2 kcal/mol)

isomer	enthalpy above the lowest of these (kcal/mol)
C=C[C@H](C)N/C=C/P(C)C	0.2
C=C[C@H](C)N/C=C\P(C)C	0.0

## C10H13N (±0.5 kcal/mol)

isomer	enthalpy above the lowest of these (kcal/mol)
C/N=C(\C)Cc1ccccc1	0.4
C/C=N/Cc1ccc(C)cc1	0.0

## C3H3ClF3NO (±0.4 kcal/mol)

isomer	enthalpy above the lowest of these (kcal/mol)
O/N=C(\Cl)CC(F)(F)F	5.3
FC(F)(F)O[C@H]1N[C@@H]1Cl	0.0

## C7H11NOS (±0.5 kcal/mol)

isomer	enthalpy above the lowest of these (kcal/mol)
C#CCCC(=S)OCCN	55.2
CC#CCC(=S)OCCN	53.3
C=C/C=C(\C(=O)S)N(C)C	34.4
CC#CCSCNC(C)=O	32.0
NCCOCc1cccs1	22.5
CSC[C@H](N)c1ccco1	20.6
N#C[C@]1(CCO)CCCS1	11.3
COc1csc(C(C)C)n1	10.6
CS[C@H](C#N)CCC(C)=O	10.0
NCC[C@H](O)c1cccs1	9.9
CCOc1nc(C)sc1C	6.9
CC(=O)NC1=CCC[C@H]1S	0.0